Geometry and vibrations, calculated (isolated molecules, Å, at the energy minimum):

COC(=O)[C@@H]1CN(CNC#N)[C@](C(C)=O)([N+](=O)[O-])C1, C10H14N4O5

Vibrational wavenumbers, cm⁻¹: 19, 32, 46, 60, 74, 84, 89, 120, 123, 142, 159, 171, 181, 190, 214, 227, 248, 298, 331, 355, 371, 397, 403, 450, 458, 494, 532, 575, 622, 626, 656, 700, 706, 706, 791, 837, 856, 872, 933, 945, 962, 981, 1025, 1032, 1035, 1074, 1093, 1099, 1138, 1145, 1187, 1211, 1216, 1219, 1237, 1251, 1264, 1294, 1305, 1343, 1363, 1384, 1398, 1400, 1405, 1443, 1469, 1474, 1478, 1482, 1485, 1497, 1508, 1513, 1529, 1602, 1784, 1801, 2286, 3034, 3053, 3064, 3067, 3068, 3101, 3106, 3124, 3128, 3154, 3164, 3169, 3184, 3569
Zero-point energy: 672.9 kJ/mol
Entropy at 298.15 K (vibrations below 60 cm^-1 counted as 60): 602.8 J/(mol K)
Rotational constants (GHz): 0.584, 0.281, 0.228

33
COC(=O)[C@@H]1CN(CNC#N)[C@](C(C)=O)([N+](=O)[O-])C1 C10H14N4O5
C 3.267 2.900 -0.846
H 3.307 2.223 -1.695
H -0.377 2.056 -0.648
H -3.698 0.295 -2.031
C 0.657 1.218 1.113
N -1.042 -4.757 3.004
H -0.681 -2.720 -0.246
H 0.593 -2.845 0.971
C 1.987 1.415 0.412
H 4.145 2.753 -0.224
H -1.433 1.541 0.684
C -2.620 0.187 -2.091
O -2.817 -1.032 -0.052
N 0.156 -0.258 -1.749
N -1.283 -2.583 1.792
O 2.075 2.653 -0.087
C -0.327 -2.325 0.704
C 0.516 -0.188 1.670
H -2.149 1.145 -2.307
O 0.833 0.669 -2.156
H 1.480 -0.614 1.943
O 0.062 -1.354 -2.280
C -0.652 -0.106 -0.416
H -2.372 -0.494 -2.906
C -1.182 -3.759 2.426
H -2.224 -2.296 1.561
H -0.145 -0.204 2.540
H 0.573 1.983 1.882
C -2.113 -0.402 -0.806
N -0.064 -0.930 0.557
C -0.520 1.315 0.131
H 3.194 3.929 -1.174
O 2.854 0.586 0.322

O=C(N[C@@H](F)C(F)(F)F)c1ccccc1, C9H7F4NO

Vibrational wavenumbers, cm⁻¹: 28, 35, 55, 70, 105, 158, 209, 232, 262, 306, 374, 402, 410, 427, 485, 498, 527, 590, 617, 625, 668, 700, 713, 723, 811, 838, 862, 929, 948, 997, 1015, 1018, 1048, 1069, 1099, 1116, 1177, 1199, 1202, 1211, 1252, 1276, 1314, 1332, 1355, 1380, 1425, 1483, 1528, 1558, 1631, 1652, 1762, 3142, 3178, 3190, 3201, 3210, 3217, 3654
Zero-point energy: 403.7 kJ/mol
Entropy at 298.15 K (vibrations below 60 cm^-1 counted as 60): 480.8 J/(mol K)
Rotational constants (GHz): 1.416, 0.276, 0.265

22
O=C(N[C@@H](F)C(F)(F)F)c1ccccc1 C9H7F4NO
F 2.284 0.938 -2.597
H 0.964 -0.784 -0.925
C 0.888 -0.663 -3.551
C 0.477 -0.479 1.560
F 1.379 -0.328 -4.736
C -1.548 0.831 1.578
H -2.699 0.751 3.382
C -0.928 -0.458 3.515
H 0.325 1.308 -2.883
F 1.571 -1.722 -3.102
C 0.978 0.498 -2.567
C -0.409 0.381 0.912
H -1.129 -0.783 4.525
O -0.689 1.904 -0.889
C -0.189 0.880 -0.476
H 0.914 -1.550 3.365
C 0.218 -0.894 2.861
N 0.602 0.084 -1.278
C -1.811 0.406 2.872
F -0.381 -1.032 -3.710
H 1.391 -0.802 1.080
H -2.211 1.512 1.065

CC(=O)C[C@@H](Cl)CCC(N)=O, C7H12ClNO2

Vibrational wavenumbers, cm⁻¹: 26, 44, 71, 110, 144, 152, 162, 201, 249, 263, 279, 345, 386, 421, 482, 503, 546, 584, 615, 643, 731, 790, 810, 863, 904, 944, 981, 998, 1054, 1084, 1102, 1161, 1182, 1203, 1214, 1260, 1283, 1321, 1352, 1388, 1397, 1414, 1434, 1468, 1472, 1478, 1480, 1488, 1631, 1760, 1773, 3042, 3045, 3046, 3066, 3092, 3102, 3116, 3119, 3131, 3161, 3607, 3746
Zero-point energy: 496.0 kJ/mol
Entropy at 298.15 K (vibrations below 60 cm^-1 counted as 60): 468.4 J/(mol K)
Rotational constants (GHz): 0.919, 0.863, 0.545

23
CC(=O)C[C@@H](Cl)CCC(N)=O C7H12ClNO2
H -1.671 0.601 1.966
H -0.730 -1.447 1.015
N 0.380 -0.843 -2.792
H -1.850 -0.407 -1.627
H -2.458 -1.271 0.729
H -0.150 2.297 1.001
Cl -2.662 1.542 0.071
H 2.544 2.013 1.009
C -1.401 0.561 0.915
C 0.185 -1.079 -1.468
C 1.011 0.648 1.628
H 2.683 0.374 0.371
C -1.267 -1.117 -1.037
H -1.631 -2.113 -1.297
C 2.433 0.958 1.258
O 0.719 -0.008 2.604
H 0.269 1.222 -0.310
H 1.309 -0.941 -3.161
O 1.116 -1.254 -0.702
H -0.392 -0.780 -3.427
C -1.477 -0.887 0.452
C -0.059 1.242 0.729
H 3.096 0.689 2.074

COC(=O)COC(=S)Cc1ccco1, C9H10O4S

Vibrational wavenumbers, cm⁻¹: 28, 34, 47, 64, 92, 120, 146, 164, 208, 238, 272, 320, 330, 349, 424, 558, 572, 609, 626, 632, 726, 737, 745, 791, 845, 892, 901, 917, 938, 956, 1020, 1037, 1041, 1101, 1107, 1162, 1172, 1186, 1217, 1221, 1247, 1268, 1273, 1282, 1336, 1371, 1422, 1430, 1468, 1480, 1482, 1498, 1508, 1551, 1643, 1817, 3044, 3070, 3085, 3121, 3146, 3155, 3188, 3257, 3267, 3293
Zero-point energy: 480.0 kJ/mol
Entropy at 298.15 K (vibrations below 60 cm^-1 counted as 60): 497.8 J/(mol K)
Rotational constants (GHz): 1.105, 0.353, 0.301

24
COC(=O)COC(=S)Cc1ccco1 C9H10O4S
O -2.260 2.399 1.167
H -0.163 -2.291 -2.335
C 1.690 -1.243 0.204
C -1.257 1.644 0.714
C 2.909 -1.909 0.562
S -2.210 -0.998 -0.894
C 0.300 -1.359 -2.019
C -0.756 -0.482 -1.405
H -2.183 1.674 -1.215
H 3.443 -1.835 1.492
H 4.082 -3.321 -0.711
H -2.585 1.410 2.961
H -0.745 2.716 -1.052
H -3.225 3.070 2.805
C 1.404 -1.647 -1.057
H 0.703 -0.853 -2.899
C 3.262 -2.658 -0.508
H -1.478 2.791 3.050
O -0.317 0.781 -1.349
O 2.352 -2.514 -1.512
C -2.390 2.414 2.596
C -1.183 1.754 -0.795
O -0.503 1.015 1.405
H 1.110 -0.557 0.796